**Bonds broken and formed, calculated (gas phase, 298.15 K, bond dissociation enthalpies in kcal/mol, machine-learned potential, ±0.5 kcal/mol)**

CC(O)C(=O)OCCl + O -> OO + CCC(=O)OCCl: ΔH 64.6 kcal/mol
  broken: O-C in CC(O)C(=O)OCCl 90.3, O-H in O 118.6
  formed: O-O in OO 50.1, C-H in CCC(=O)OCCl 94.2